**Computed reaction energies (gas phase, 298.15 K, ±1.5 to 3 kJ/mol)**

{"reaction": "c1cc2c(o1)CCOC2 + ClCl (chlorine) ⇌ Clc1cc2c(o1)CCOC2 + Cl (hydrogen chloride)", "type": "chlorination of the aromatic ring", "delta_h_kj_per_mol": -111.2}
{"reaction": "c1cc2c(o1)CCOC2 + O[N+](=O)[O-] (nitric acid) ⇌ O=[N+]([O-])c1cc2c(o1)CCOC2 + O (water)", "type": "nitration of the aromatic ring with nitric acid", "delta_h_kj_per_mol": -109.5}
{"reaction": "CP(C)CC(=O)Br + C (methane) ⇌ CC(=O)Br + CP(C)C", "type": "exchange of groups with methane", "delta_h_kj_per_mol": 12.1}
{"reaction": "CP(C)CC(=O)Br + ClCl (chlorine) ⇌ CP(C)C(Cl)C(=O)Br + Cl (hydrogen chloride)", "type": "chlorination of a saturated carbon", "delta_h_kj_per_mol": -93.9}
{"reaction": "CC(=O)C(O)Cl + CO (methanol) ⇌ COC(C)(O)C(O)Cl", "type": "addition of methanol to the carbonyl group", "delta_h_kj_per_mol": -46.6}
{"reaction": "CC(=O)C(O)Cl + O (water) ⇌ CC(O)(O)C(O)Cl", "type": "hydration of the carbonyl group", "delta_h_kj_per_mol": -30.8}
{"reaction": "NC=NN + [H][H] (hydrogen) ⇌ NCNN", "type": "hydrogenation of the C=N bond", "delta_h_kj_per_mol": -35.2}
{"reaction": "N#CC(O)C=CC(=O)O + Cl (hydrogen chloride) ⇌ N#CC(O)C(Cl)CC(=O)O", "type": "addition of hydrogen chloride to the C=C bond", "delta_h_kj_per_mol": -63.3}
{"reaction": "N#CC(O)C=CC(=O)O + O (water) ⇌ NC(=O)C(O)C=CC(=O)O", "type": "addition of water to the C≡N bond", "delta_h_kj_per_mol": -115.2}